Computed conformers (gas phase, atoms numbered as in the SMILES, hydrogens last, from a machine-learned potential, ±0.004 eV)

**NC(=O)[C@@H]1C(=O)N[C@@H]1Cl**

conformer: shape | ΔE (eV)
- 1: H10-N1-C2-O3 3°; N1-C2-C4-C5 -19°; hydrogen bond N1-H···O6 2.24 Å | 0.000
- 2: H10-N1-C2-O3 8°; N1-C2-C4-C5 -159° | 0.195
- 3: H10-N1-C2-O3 166°; N1-C2-C4-C5 123° | 0.252

**NC(=O)[C@@H]1C(=O)N[C@H]1c1cccs1**

- 1: H14-N1-C2-O3 -6°; N1-C2-C4-C5 -47°; N7-C8-C9-C10 -156°; hydrogen bond N1-H···O6 2.30 Å | 0.000
- 2: H14-N1-C2-O3 -166°; N1-C2-C4-C5 -46°; N7-C8-C9-C10 15°; hydrogen bond N1-H···O6 2.28 Å | 0.029

**NC(=O)[C@@H]1CC(=O)N1**

- 1: H9-N1-C2-O3 3°; N1-C2-C4-C5 88° | 0.000
- 2: H9-N1-C2-O3 -7°; N1-C2-C4-C5 -80° | 0.075
- 3: H9-N1-C2-O3 9°; N1-C2-C4-C5 166° | 0.166

**NC(=O)[C@@H]1NC(=O)[C@@H]1Br**

- 1: H10-N1-C2-O3 -168°; N1-C2-C4-N5 10° | 0.000
- 2: H10-N1-C2-O3 161°; N1-C2-C4-N5 179° | 0.040